**Computed geometry (gas phase, Å, at the energy minimum)**

C[Si](C)(C)[C@@H]1COC(=O)[C@@H]1Br, C7H13BrO2Si

Rotational constants (GHz): 0.971, 0.543, 0.424

24
C[Si](C)(C)[C@@H]1COC(=O)[C@@H]1Br
C -0.764 1.414 -1.935
C -0.776 0.798 1.737
H -1.690 0.922 -2.237
H 1.679 2.051 0.135
C -1.131 -1.258 2.688
Si 0.319 0.269 -0.932
H -1.440 1.636 1.543
H 0.210 1.166 2.022
H -1.732 -0.339 0.219
H -0.720 -2.408 0.889
C -0.707 -0.209 0.593
H 2.576 0.532 0.079
H 1.213 -1.042 -2.820
O -1.503 -2.082 3.467
H 1.293 -1.976 -1.326
C -0.417 -1.482 1.361
H -0.244 -1.795 -2.180
O -1.317 0.070 2.859
C 1.886 1.169 -0.473
Br 1.479 -1.711 1.804
H -1.031 2.311 -1.373
H 2.387 1.510 -1.381
H -0.249 1.737 -2.841
C 0.678 -1.283 -1.900

C[Si](C)(C)[C@@H]1COC(=O)[C@@H]1C#N, C8H13NO2Si

Rotational constants (GHz): 1.290, 0.592, 0.506

25
C[Si](C)(C)[C@@H]1COC(=O)[C@@H]1C#N
C -2.932 -0.677 0.805
C 2.366 -1.174 -0.058
H 1.542 1.157 2.114
H 3.334 -0.781 -0.371
H 2.116 -1.997 -0.731
H 0.731 2.325 1.062
H -1.627 0.571 1.982
C -1.711 0.253 0.946
H 0.131 1.576 -1.933
C 1.479 1.531 1.091
C -1.277 -1.525 -0.538
C 0.909 0.818 -1.847
H 0.691 0.020 -2.558
C -1.913 1.440 0.113
H 2.442 1.979 0.843
N -2.038 2.366 -0.569
O -2.617 -1.688 -0.028
H 1.855 1.272 -2.150
Si 1.068 0.166 -0.110
O -3.989 -0.563 1.343
H -1.350 -1.060 -1.522
H 2.482 -1.584 0.946
H -0.295 -1.269 1.332
H -0.845 -2.516 -0.634
C -0.553 -0.640 0.473

C[Si](C)(C)[C@@H]1COC(=O)[C@H]1C#N, C8H13NO2Si

Rotational constants (GHz): 1.182, 0.609, 0.471

25
C[Si](C)(C)[C@@H]1COC(=O)[C@H]1C#N
C -0.039 1.567 2.276
H 0.102 -3.028 -1.572
N 0.060 1.402 3.416
C -1.317 1.144 -1.127
H 1.807 0.164 -1.855
C -1.077 2.842 0.399
H -0.224 -2.246 1.875
O -1.714 2.472 -0.731
H -2.194 0.648 -1.532
H -0.564 1.243 -1.912
H -1.458 -2.464 -0.982
H 1.153 -1.191 2.169
H 1.376 -2.708 1.295
H 0.833 1.924 0.424
O -1.220 3.901 0.925
H -1.618 0.138 0.733
C -0.768 0.472 0.129
C -0.495 -2.136 -1.378
C -0.156 1.692 0.831
H 2.513 0.278 -0.240
C 0.700 -1.864 1.440
Si 0.377 -1.004 -0.178
C 1.972 -0.379 -0.922
H -0.676 -1.646 -2.336
H 2.629 -1.220 -1.148